Molecules relaxed and distorted: calculated positions (bohr); atoms in the order of the SMILES, hydrogens last

C=Cc1ccc(CCO)cc1

0.3044 hartree higher:
atom x y z
C1 2.265 7.228 2.336
C2 1.128 6.426 0.570
C3 0.861 3.339 0.466
C4 -0.177 2.364 -1.723
C5 -0.275 -0.064 -2.705
C6 0.123 -1.684 -0.868
C7 0.104 -4.630 -1.187
C8 -1.995 -5.536 -0.105
O9 -4.452 -4.542 -0.886
C10 1.568 -1.001 1.017
C11 2.068 1.311 1.867
H12 3.174 5.993 3.820
H13 2.232 9.019 2.822
H14 0.008 7.168 -0.295
H15 -1.358 3.361 -3.224
H16 -1.960 -0.682 -4.120
H17 1.780 -5.625 -0.735
H18 -0.236 -5.176 -3.626
H19 -2.653 -7.872 -0.529
H20 -2.092 -5.435 2.018
H21 -4.572 -2.816 -0.606
H22 2.479 -2.467 2.578
H23 2.973 1.941 3.600

Relaxed:
atom x y z
C1 2.308 7.056 2.618
C2 1.044 5.975 0.716
C3 0.822 3.257 0.209
C4 -0.463 2.457 -1.950
C5 -0.707 -0.099 -2.521
C6 0.323 -1.935 -0.942
C7 -0.045 -4.701 -1.467
C8 -2.356 -5.736 -0.086
O9 -4.627 -4.575 -0.889
C10 1.604 -1.135 1.227
C11 1.853 1.408 1.794
H12 3.327 5.965 4.012
H13 2.350 9.084 2.817
H14 0.075 7.188 -0.622
H15 -1.272 3.856 -3.202
H16 -1.697 -0.671 -4.217
H17 1.616 -5.763 -0.856
H18 -0.290 -5.013 -3.489
H19 -2.576 -7.741 -0.487
H20 -2.102 -5.511 1.955
H21 -4.472 -2.792 -0.582
H22 2.421 -2.531 2.480
H23 2.863 1.958 3.485

O[C@H](CCl)c1ccc(F)cc1

0.1058 hartree higher:
atom x y z
O1 1.163 -2.224 3.952
C2 1.157 -2.415 1.292
C3 3.825 -2.188 0.246
Cl4 5.778 -4.665 1.467
C5 -0.435 -0.314 0.220
C6 -0.984 1.893 0.967
C7 -2.134 3.917 0.478
C8 -3.220 3.569 -1.873
F9 -4.584 5.454 -2.885
C10 -2.964 1.341 -3.215
C11 -1.564 -0.603 -2.140
H12 2.345 -3.455 4.579
H13 0.372 -4.234 0.697
H14 3.840 -2.352 -1.799
H15 4.669 -0.408 0.823
H16 0.115 2.168 3.365
H17 -2.402 5.685 1.461
H18 -3.861 1.141 -5.035
H19 -1.366 -2.371 -3.151

Relaxed:
atom x y z
O1 1.163 -2.224 3.952
C2 1.157 -2.415 1.292
C3 3.825 -2.188 0.246
Cl4 5.778 -4.665 1.467
C5 -0.435 -0.314 0.220
C6 -0.731 1.956 1.520
C7 -2.134 3.917 0.478
C8 -3.220 3.569 -1.873
F9 -4.584 5.454 -2.885
C10 -2.964 1.341 -3.215
C11 -1.564 -0.603 -2.140
H12 2.345 -3.455 4.579
H13 0.372 -4.234 0.697
H14 3.840 -2.352 -1.799
H15 4.669 -0.408 0.823
H16 0.115 2.168 3.365
H17 -2.402 5.685 1.461
H18 -3.861 1.141 -5.035
H19 -1.366 -2.371 -3.151

N#Cc1ccc(CC(=O)/C=C\O)cc1

0.0109 hartree higher:
atom x y z
N1 5.510 6.815 5.480
C2 4.096 5.392 4.606
C3 2.341 3.630 3.527
C4 2.973 0.985 3.709
C5 1.125 -0.652 2.605
C6 -1.091 0.207 1.455
C7 -2.911 -1.669 0.321
C8 -1.649 -3.062 -1.837
O9 -0.804 -5.213 -1.487
C10 -1.398 -1.782 -4.234
C11 -0.213 -2.940 -6.190
O12 0.767 -5.231 -6.092
C13 -1.559 2.795 1.348
C14 0.139 4.509 2.380
H15 4.547 0.374 4.529
H16 1.505 -2.659 2.677
H17 -3.473 -3.070 1.719
H18 -4.588 -0.691 -0.366
H19 -2.136 0.100 -4.482
H20 0.011 -2.036 -8.010
H21 0.450 -5.847 -4.355
H22 -3.270 3.478 0.466
H23 -0.234 6.515 2.304

Relaxed:
atom x y z
N1 5.510 6.815 5.480
C2 4.096 5.392 4.606
C3 2.341 3.630 3.527
C4 2.835 1.040 3.638
C5 1.125 -0.652 2.605
C6 -1.091 0.207 1.455
C7 -2.911 -1.669 0.321
C8 -1.649 -3.062 -1.837
O9 -0.804 -5.213 -1.487
C10 -1.398 -1.782 -4.234
C11 -0.213 -2.940 -6.190
O12 0.767 -5.231 -6.092
C13 -1.559 2.795 1.348
C14 0.139 4.509 2.380
H15 4.547 0.374 4.529
H16 1.505 -2.659 2.677
H17 -3.473 -3.070 1.719
H18 -4.588 -0.691 -0.366
H19 -2.136 0.100 -4.482
H20 0.011 -2.036 -8.010
H21 0.450 -5.847 -4.355
H22 -3.270 3.478 0.466
H23 -0.234 6.515 2.304

CN(/C=C/O)CC1CC1

0.0431 hartree higher:
atom x y z
C1 1.512 0.013 3.017
N2 -0.051 1.785 1.624
C3 1.069 3.366 0.011
C4 3.512 3.655 -0.299
O5 4.696 5.421 -1.683
C6 -2.240 0.277 0.729
C7 -1.597 -1.559 -1.361
C8 -1.005 -4.284 -0.703
C9 -3.542 -3.523 -2.017
H10 0.589 -1.204 4.256
H11 2.778 -1.191 1.827
H12 2.881 1.109 4.124
H13 -0.203 4.434 -0.948
H14 4.843 2.502 0.695
H15 3.279 6.463 -2.587
H16 -3.251 -0.580 2.187
H17 -3.506 1.854 -0.285
H18 -0.351 -0.972 -2.866
H19 0.334 -5.388 -1.637
H20 -1.198 -4.591 1.312
H21 -5.208 -3.454 -0.959
H22 -3.704 -4.016 -4.090

Relaxed:
atom x y z
C1 1.664 -0.001 3.059
N2 -0.041 1.628 1.680
C3 1.122 3.343 0.032
C4 3.608 3.683 -0.270
O5 4.671 5.538 -1.748
C6 -2.209 0.336 0.575
C7 -1.590 -1.575 -1.446
C8 -1.102 -4.277 -0.726
C9 -3.512 -3.570 -2.054
H10 0.564 -1.197 4.320
H11 2.803 -1.221 1.827
H12 2.936 1.155 4.192
H13 -0.195 4.534 -0.999
H14 5.034 2.567 0.662
H15 3.343 6.502 -2.520
H16 -3.234 -0.602 2.102
H17 -3.458 1.787 -0.195
H18 -0.504 -0.844 -3.017
H19 0.301 -5.316 -1.778
H20 -1.225 -4.757 1.255
H21 -5.233 -3.577 -0.953
H22 -3.742 -4.133 -4.000

COCC(=O)Cc1ccc(C)cc1

Relaxed:
atom x y z
C1 -3.633 -3.917 -4.094
O2 -3.674 -3.508 -1.459
C3 -4.796 -1.176 -0.859
C4 -4.461 -0.605 1.929
O5 -5.974 0.731 3.008
C6 -2.105 -1.604 3.198
C7 0.170 -0.222 2.165
C8 0.614 2.279 2.870
C9 2.660 3.603 1.898
C10 4.322 2.472 0.192
C11 6.576 3.883 -0.800
C12 3.860 -0.022 -0.521
C13 1.811 -1.354 0.447
H14 -2.523 -2.455 -5.045
H15 -2.765 -5.748 -4.414
H16 -5.544 -3.922 -4.880
H17 -3.889 0.365 -1.915
H18 -6.817 -1.158 -1.294
H19 -2.309 -1.276 5.217
H20 -1.928 -3.620 2.830
H21 -0.663 3.195 4.183
H22 2.972 5.541 2.472
H23 8.195 3.647 0.453
H24 6.186 5.898 -0.939
H25 7.121 3.198 -2.661
H26 5.119 -0.935 -1.850
H27 1.471 -3.282 -0.140

0.4026 hartree higher:
atom x y z
C1 -3.658 -3.715 -4.099
O2 -3.583 -3.430 -1.643
C3 -4.569 -1.254 -0.674
C4 -4.545 -0.842 2.069
O5 -6.065 0.881 3.023
C6 -2.303 -1.443 3.139
C7 0.275 -0.226 2.037
C8 0.570 2.326 2.814
C9 2.839 3.508 1.723
C10 4.137 1.959 0.147
C11 6.583 3.335 -0.757
C12 3.961 -0.030 -0.614
C13 1.979 -1.064 0.434
H14 -2.507 -2.868 -5.129
H15 -2.712 -6.132 -4.425
H16 -5.609 -3.989 -4.722
H17 -4.346 0.446 -1.716
H18 -6.937 -1.083 -1.415
H19 -2.645 -1.564 5.414
H20 -1.613 -3.711 2.608
H21 -0.331 3.160 4.364
H22 2.904 5.554 2.513
H23 8.243 3.498 0.606
H24 6.007 5.816 -1.124
H25 7.184 2.991 -2.755
H26 4.746 -1.094 -1.925
H27 1.518 -3.155 0.253

C=C[C@H](C)S/C=C\CCO

Relaxed:
atom x y z
C1 -3.703 -5.227 1.113
C2 -1.551 -4.337 2.073
C3 0.748 -3.783 0.539
C4 3.075 -5.135 1.560
S5 1.473 -0.405 0.595
C6 -1.212 0.789 -0.928
C7 -1.272 2.956 -2.235
C8 0.912 4.706 -2.620
C9 0.835 6.907 -0.756
O10 1.061 6.096 1.780
H11 -5.319 -5.611 2.298
H12 -3.888 -5.609 -0.888
H13 -1.395 -3.953 4.081
H14 0.426 -4.315 -1.426
H15 4.735 -4.700 0.425
H16 3.447 -4.559 3.504
H17 2.765 -7.169 1.537
H18 -2.910 -0.332 -0.694
H19 -3.084 3.529 -3.004
H20 0.864 5.472 -4.536
H21 2.690 3.690 -2.373
H22 -0.908 7.991 -1.027
H23 2.424 8.170 -1.091
H24 -0.209 4.830 2.072

0.0656 hartree higher:
atom x y z
C1 -3.704 -5.425 1.131
C2 -1.530 -4.248 1.953
C3 0.617 -3.763 0.502
C4 3.063 -5.216 1.609
S5 1.413 -0.291 0.563
C6 -1.263 0.728 -0.986
C7 -1.366 3.064 -2.158
C8 0.881 4.833 -2.651
C9 0.824 6.751 -0.616
O10 1.075 6.245 1.759
H11 -5.319 -5.528 2.353
H12 -3.925 -5.754 -0.899
H13 -1.570 -3.808 4.081
H14 0.443 -4.462 -1.507
H15 4.744 -4.619 0.443
H16 3.576 -4.663 3.494
H17 2.846 -7.129 1.513
H18 -2.926 -0.331 -0.643
H19 -3.025 3.534 -2.992
H20 0.855 5.556 -4.490
H21 2.767 3.723 -2.563
H22 -0.720 8.076 -0.973
H23 2.380 8.194 -1.233
H24 -0.195 4.858 2.058